## Enthalpies of isomers (calculated, gas phase, 298.15 K, machine-learned potential, ±2 kJ/mol)

### C8H12NO2P

isomer,enthalpy above the lowest of these (kJ/mol)
CP(C)[C@@H]1C=C[C@H]([N+](=O)[O-])C=C1,370.3
CP(C)C(=O)CCC(=O)CC#N,84.1
C#CCCC(=O)O/N=C/P(C)C,355.8
CP(C)/C=C/C=C/C=C/[N+](=O)[O-],429.7
C=C[C@H]1C(=O)NC(=O)[C@@H]1P(C)C,0.0

### C5H9NO4S

isomer,enthalpy above the lowest of these (kJ/mol)
COC[C@](O)(C#N)S(C)(=O)=O,125.4
CO[C@](O)(C#N)CS(C)(=O)=O,77.9
CS(=O)(=O)C(O)(O)CCC#N,16.3
C[S@](=O)[C@H](O)C(=O)CC(N)=O,0.0

### C6H12O2

isomer,enthalpy above the lowest of these (kJ/mol)
CC(C)/C=C/COO,393.1
CCC(C)(C)C(=O)O,0.0
COC[C@H]1C[C@H]1OC,280.8
CC(=O)CCCCO,86.0